Computed proton affinities (isolated molecules, 298.15 K, ±2 kJ/mol)

CCN1CCOC(C(N)=O)C1

ion formed: atom; proton affinity (kJ/mol)
CC[NH+]1CCOC(C(N)=O)C1: N; 953
CCN1CCOC(C(N)=[OH+])C1: O; 893

CCN1CCOC(C)C1

CC[NH+]1CCOC(C)C1: N; 960
CCN1CC[OH+]C(C)C1: O; 836